## Computed reaction thermochemistry (isolated molecules, 298.15 K, ±0.7 kcal/mol)

reaction	type	ΔH (kcal/mol)
BrC1CN(C2CC2)CCO1 + hydrogen, [H][H] -> CC(C)N1CCOC(Br)C1	opening of the three-membered ring with hydrogen	-37.6
BrC1CN(C2CC2)CCO1 + chlorine, ClCl -> ClC1CN(C2CC2)CC(Br)O1 + hydrogen chloride, Cl	chlorination of a saturated carbon	-32.2
BrC1CN(C2CC2)CCO1 + hydrogen chloride, Cl -> ClC1CN(C2CC2)CCO1 + hydrogen bromide, Br	exchange of bromine for chlorine	-0.6
BrC1CN(C2CC2)CCO1 + hydrogen, [H][H] -> CCCN1CCOC(Br)C1	opening of the three-membered ring with hydrogen	-34.5
BrC1CN(C2CC2)CCO1 + chlorine, ClCl -> ClC1(Br)CN(C2CC2)CCO1 + hydrogen chloride, Cl	chlorination of a saturated carbon	-29.8
BrC1CN(C2CC2)CCO1 + ammonia, N -> NC1CN(C2CC2)CCO1 + hydrogen bromide, Br	exchange of bromine for amino	-2.7
BrC1CN(C2CC2)CCO1 -> C1=CN(C2CC2)CCO1 + hydrogen bromide, Br	loss of hydrogen bromide	12.6
BrC1CN(Cc2ccccc2)CCO1 + chlorine, ClCl -> Clc1ccc(CN2CCOC(Br)C2)cc1 + hydrogen chloride, Cl	chlorination of the aromatic ring	-29.2
BrC1CN(Cc2ccccc2)CCO1 + chlorine, ClCl -> ClC1CN(Cc2ccccc2)CC(Br)O1 + hydrogen chloride, Cl	chlorination of a saturated carbon	-29.8
BrC1CN(Cc2ccccc2)CCO1 + methane, C -> CN1CCOC(Br)C1 + toluene, Cc1ccccc1	exchange of groups with methane	4.9
BrC1CN(Cc2ccccc2)CCO1 + chlorine, ClCl -> ClC1COC(Br)CN1Cc1ccccc1 + hydrogen chloride, Cl	chlorination of a saturated carbon	-34.7
BrC1CN(Cc2ccccc2)CCO1 + ammonia, N -> NC1CN(Cc2ccccc2)CCO1 + hydrogen bromide, Br	exchange of bromine for amino	-0.2
BrC1CN(Cc2ccccc2)CCO1 + nitric acid, O[N+](=O)[O-] -> O=[N+]([O-])c1cccc(CN2CCOC(Br)C2)c1 + water, O	nitration of the aromatic ring with nitric acid	-30.8
BrC1CN(Cc2ccccc2)CCO1 + nitric acid, O[N+](=O)[O-] -> O=[N+]([O-])c1ccc(CN2CCOC(Br)C2)cc1 + water, O	nitration of the aromatic ring with nitric acid	-30.8
BrC1CN(Cc2ccccc2)CCO1 + chlorine, ClCl -> Clc1ccccc1CN1CCOC(Br)C1 + hydrogen chloride, Cl	chlorination of the aromatic ring	-28.8
BrN1CCOC(C2CC2)C1 + hydrogen, [H][H] -> CCCC1CN(Br)CCO1	opening of the three-membered ring with hydrogen	-38.0
BrN1CCOC(C2CC2)C1 + chlorine, ClCl -> ClC1(C2CN(Br)CCO2)CC1 + hydrogen chloride, Cl	chlorination of a saturated carbon	-30.7
BrN1CCOC(C2CC2)C1 + chlorine, ClCl -> ClC1COC(C2CC2)CN1Br + hydrogen chloride, Cl	chlorination of a saturated carbon	-32.6
BrN1CCOC(C2CC2)C1 + hydrogen, [H][H] -> CC(C)C1CN(Br)CCO1	opening of the three-membered ring with hydrogen	-38.5
BrN1CCOC(c2ccccc2)C1 + nitric acid, O[N+](=O)[O-] -> O=[N+]([O-])c1ccc(C2CN(Br)CCO2)cc1 + water, O	nitration of the aromatic ring with nitric acid	-30.5
BrN1CCOC(c2ccccc2)C1 + chlorine, ClCl -> Clc1ccccc1C1CN(Br)CCO1 + hydrogen chloride, Cl	chlorination of the aromatic ring	-29.6
BrN1CCOC(c2ccccc2)C1 + chlorine, ClCl -> Clc1ccc(C2CN(Br)CCO2)cc1 + hydrogen chloride, Cl	chlorination of the aromatic ring	-29.4
BrN1CCOC(c2ccccc2)C1 + chlorine, ClCl -> ClC1C(c2ccccc2)OCCN1Br + hydrogen chloride, Cl	chlorination of a saturated carbon	-30.5
BrN1CCOC(c2ccccc2)C1 + nitric acid, O[N+](=O)[O-] -> O=[N+]([O-])c1cccc(C2CN(Br)CCO2)c1 + water, O	nitration of the aromatic ring with nitric acid	-30.5
BrN1CCOC(c2ccccc2)C1 + chlorine, ClCl -> ClC1COC(c2ccccc2)CN1Br + hydrogen chloride, Cl	chlorination of a saturated carbon	-29.2
C#CC1CN(Br)CCO1 + hydrogen, [H][H] -> C=CC1CN(Br)CCO1	hydrogenation of the C#C bond to C=C	-43.6
C#CC1CN(Br)CCO1 + methane, C -> acetylene, C#C + CC1CN(Br)CCO1	exchange of groups with methane	1.7
C#CC1CN(Br)CCO1 + chlorine, ClCl -> C#CC1(Cl)CN(Br)CCO1 + hydrogen chloride, Cl	chlorination of a saturated carbon	-27.5
C#CC1CN(Br)CCO1 + chlorine, ClCl -> C#CC1CN(Br)CC(Cl)O1 + hydrogen chloride, Cl	chlorination of a saturated carbon	-31.0
C#CC1CN(C#C)CCO1 + hydrogen, [H][H] -> C#CN1CCOC(C=C)C1	hydrogenation of the C#C bond to C=C	-43.4
C#CC1CN(C#C)CCO1 + hydrogen, [H][H] -> C#CC1CN(C=C)CCO1	hydrogenation of the C#C bond to C=C	-47.2
C#CC1CN(C#C)CCO1 + methane, C -> acetylene, C#C + C#CN1CCOC(C)C1	exchange of groups with methane	1.8
C#CC1CN(C#C)CCO1 + chlorine, ClCl -> C#CC1OCCN(C#C)C1Cl + hydrogen chloride, Cl	chlorination of a saturated carbon	-27.1
C#CC1CN(C#C)CCO1 + chlorine, ClCl -> C#CC1CN(C#C)CC(Cl)O1 + hydrogen chloride, Cl	chlorination of a saturated carbon	-31.5